**Conformers (computed, gas phase, atoms numbered as in the SMILES, hydrogens last, ±0.004 eV)**

**N#C/C=C\c1cccc(-c2ccc(C#N)cc2)c1**

conformer: shape | energy above the lowest (eV)
1: C3-C4-C5-C6 -156°; C8-C9-C10-C11 145° | 0.000
2: C3-C4-C5-C6 -8°; C8-C9-C10-C11 140° | 0.040

**O=C(N[C@@H]1CCCC[C@@H]1F)c1cccc2ccccc12**

1: O1-C2-N3-C4 8°; C2-N3-C4-C5 -152°; O1-C2-C11-C12 -132°; N3 on C4 equatorial; F10 on C9 axial | 0.000
2: O1-C2-N3-C4 5°; C2-N3-C4-C5 -155°; O1-C2-C11-C12 135°; N3 on C4 equatorial; F10 on C9 axial | 0.004
3: O1-C2-N3-C4 10°; C2-N3-C4-C5 -159°; O1-C2-C11-C12 50°; N3 on C4 equatorial; F10 on C9 axial | 0.016
4: O1-C2-N3-C4 5°; C2-N3-C4-C5 -155°; O1-C2-C11-C12 -44°; N3 on C4 equatorial; F10 on C9 axial | 0.042

**O=C(N[C@@H]1CCCC[C@H]1F)c1cccc2ccccc12**

1: O1-C2-N3-C4 9°; C2-N3-C4-C5 -82°; O1-C2-C11-C12 46°; N3 on C4 equatorial; F10 on C9 equatorial | 0.000
2: O1-C2-N3-C4 -10°; C2-N3-C4-C5 65°; O1-C2-C11-C12 130°; N3 on C4 equatorial; F10 on C9 equatorial | 0.002
3: O1-C2-N3-C4 -2°; C2-N3-C4-C5 -159°; O1-C2-C11-C12 134°; N3 on C4 axial; F10 on C9 axial | 0.011

**CC#C/C=C/C=N/O**

1: C4-C5-C6-N7 -180°; C6-N7-O8-H15 -180° | 0.000
2: C4-C5-C6-N7 -1°; C6-N7-O8-H15 180° | 0.134

**CC#C/C=C\C=N\O**

1: C4-C5-C6-N7 179°; C6-N7-O8-H15 180° | 0.000
2: C4-C5-C6-N7 2°; C6-N7-O8-H15 -180° | 0.214

**CCO[C@@H]1CCCC[C@@H]1CNc1ccsn1**

1: C1-C2-O3-C4 -172°; C2-O3-C4-C5 -71°; C8-C9-C10-N11 180°; C9-C10-N11-C12 -82°; C10-N11-C12-C13 -169°; O3 on C4 axial; C10 on C9 equatorial | 0.000
2: C1-C2-O3-C4 180°; C2-O3-C4-C5 -158°; C8-C9-C10-N11 173°; C9-C10-N11-C12 -175°; C10-N11-C12-C13 -167°; O3 on C4 equatorial; C10 on C9 axial; hydrogen bond N11-H···O3 2.03 Å | 0.025
3: C1-C2-O3-C4 -174°; C2-O3-C4-C5 -79°; C8-C9-C10-N11 -57°; C9-C10-N11-C12 -173°; C10-N11-C12-C13 -30°; O3 on C4 axial; C10 on C9 equatorial; hydrogen bond N11-H···O3 2.01 Å | 0.029
4: C1-C2-O3-C4 71°; C2-O3-C4-C5 -108°; C8-C9-C10-N11 -54°; C9-C10-N11-C12 -179°; C10-N11-C12-C13 169°; O3 on C4 axial; C10 on C9 equatorial; hydrogen bond N11-H···O3 2.08 Å | 0.070
5: C1-C2-O3-C4 -178°; C2-O3-C4-C5 -80°; C8-C9-C10-N11 68°; C9-C10-N11-C12 172°; C10-N11-C12-C13 169°; O3 on C4 axial; C10 on C9 equatorial | 0.078